Enthalpies of isomers, computed (gas phase, 298.15 K)

C14H16BN3O5 (±4 kJ/mol):

isomer	enthalpy above the lowest of these (kJ/mol)
COc1ccc(NC(=O)[C@]23CC[C@@]2(C#CB(O)O)CCO3)nn1	0.0
CN[C@H]1CC[C@@H]1Oc1ccc2cnc(B(O)O)c([N+](=O)[O-])c2c1	86.4

C7H12F3NO (±0.9 kJ/mol):

isomer	enthalpy above the lowest of these (kJ/mol)
NC[C@H]1CCC[C@@H](C(F)(F)F)O1	0.0
NC[C@H]1CCC[C@H](C(F)(F)F)O1	12.8

C10H13N3O2 (±1 kJ/mol):

isomer	enthalpy above the lowest of these (kJ/mol)
C/N=C(/CN)Cc1ccc([N+](=O)[O-])cc1	0.0
C/N=C(\CN)Cc1ccc([N+](=O)[O-])cc1	4.3

C7H7FN2O4 (±3 kJ/mol):

isomer	enthalpy above the lowest of these (kJ/mol)
COc1c(O)nc(C(=O)O)c(F)c1N	0.0
COc1c(O)c(O)nc(F)c1C(N)=O	1.7

C20H41N3Si (±1.4 kJ/mol):

isomer	enthalpy above the lowest of these (kJ/mol)
CN[C@H](C[C@H]1CCC[C@@H]([Si](C)(C)C)C1)CN1CC[C@@H]2CNCC[C@@H]21	0.0
CN[C@H](C[C@H]1CCC[C@@H]([Si](C)(C)C)C1)CN1CC[C@H]2CNCC[C@H]21	3.6
CN[C@H](C[C@H]1CCC[C@H]([Si](C)(C)C)C1)CN1CC[C@@H]2CNCC[C@@H]21	14.4
CN[C@H](C[C@H]1CCC[C@@H]([Si](C)(C)C)C1)CN1CC[C@H]2CNCC[C@@H]21	20.6

C10H18OSSi (±2 kJ/mol):

isomer	enthalpy above the lowest of these (kJ/mol)
C=C[C@H](S/C=C/[Si](C)(C)C)C(C)=O	0.0
C[S@](=O)[C@@H]1C=C[C@@H]([Si](C)(C)C)C=C1	18.1
C[S@](=O)/C=C/C=C/C=C/[Si](C)(C)C	84.6
C=C[C@H](S/C=C\[C@H]1CO1)[Si](C)(C)C	116.0

C4H5F2N3OS (±2 kJ/mol):

isomer	enthalpy above the lowest of these (kJ/mol)
CSc1nnc(NC(F)F)o1	0.0
C[C@](O)(c1nnns1)C(F)F	46.2
CNc1nc(C(F)(F)S)no1	46.4

C6H14ClNO (±1.7 kJ/mol):

isomer	enthalpy above the lowest of these (kJ/mol)
CC(C)(C)[C@](N)(O)CCl	0.0
NCCC[C@H](Cl)CCO	53.8
CN(C)[C@H](Cl)CCCO	78.5
CN(C)CC[C@H](Cl)CO	83.7
CN(C)C[C@H](Cl)CCO	88.4
COC[C@H](CN)CCCl	100.5
COCC[C@H](Cl)N(C)C	113.7